Electron affinities of radicals, computed (gas phase, 298.15 K, from a machine-learned potential, ±0.017 eV)

{"radical": "B[CH]C(N)=O", "anion": "B[CH-]C(N)=O", "electron_affinity_ev": 2.893}
{"radical": "BCCC#[C]", "anion": "BCCC#[C-]", "electron_affinity_ev": 3.434}